Computed geometry of CS[C@@H]1C[C@@H](NC(=O)c2cnns2)CCC[C@H](C(=O)O)C1, C13H19N3O3S2 (gas phase, Å, at the energy minimum)

40
CS[C@@H]1C[C@@H](NC(=O)c2cnns2)CCC[C@H](C(=O)O)C1
C -2.6634 0.9715 3.0133
C -1.2271 0.9209 2.6331
H -0.1465 -1.7349 -0.1052
H 3.3526 -1.9690 -1.3773
N -0.8941 -0.0370 1.7406
H -1.3475 2.8643 0.6081
C 0.5824 -1.6114 0.7014
H 1.8817 0.9981 0.1308
O 2.2976 -2.7578 -3.6321
C 0.1048 0.8291 -1.0899
C 1.9589 -2.0522 0.2181
H -3.8137 -0.1899 1.5434
S -0.5480 2.4370 -1.6427
H -1.5843 -0.7192 1.4809
H 1.1359 -0.0894 2.1152
C 1.0057 0.3529 -2.2326
C 0.8042 0.9355 0.2728
H 1.8833 -3.1149 -0.0205
C 1.5328 -1.0810 -2.1499
H 0.5249 1.8615 0.7716
C -1.7925 2.7266 -0.3762
H 1.8595 1.0295 -2.3134
H 2.7864 -2.8909 -4.4543
H 0.2731 -2.2957 1.4952
H 0.7030 -1.7860 -2.0572
O 2.6811 -0.6359 -4.2377
O -0.4271 1.7140 3.1026
H -2.5127 1.9100 -0.3499
C 2.5427 -1.3402 -1.0062
C -3.7780 0.4192 2.4329
C 2.2193 -1.4193 -3.4517
N -4.7903 1.4718 4.0988
H 2.6726 -1.9746 1.0412
C 0.4756 -0.1962 1.2519
H 3.0048 -0.3939 -0.7324
S -3.1844 1.8659 4.3492
H 0.4501 0.4545 -3.1662
H -2.3107 3.6413 -0.6542
H -0.7650 0.1686 -1.0137
N -4.9478 0.7170 3.0622

Rotational constants (GHz): 0.557, 0.119, 0.109